## Calculated bond lengths and angles (isolated molecules, atoms numbered as in the SMILES, hydrogens last)

### CCO[C@]12COCS[C@H]1C[C@H](C(C)(C)C)CN2

bond: length (Å)
C1-C2: 1.510
C2-O3: 1.426
O3-C4: 1.418
C4-C5: 1.530
C5-O6: 1.416
O6-C7: 1.403
C7-S8: 1.804
S8-C9: 1.819
C9-C10: 1.527
C10-C11: 1.532
C11-C12: 1.549
C12-C13: 1.530
C12-C14: 1.531
C12-C15: 1.530
C11-C16: 1.532
C16-N17: 1.464
C9-C4: 1.538
N17-C4: 1.444
C1-H18: 1.089
C1-H19: 1.089
C1-H20: 1.089
C2-H21: 1.090
C2-H22: 1.094
C5-H23: 1.087
C5-H24: 1.097
C7-H25: 1.095
C7-H26: 1.086
C9-H27: 1.092
C10-H28: 1.091
C10-H29: 1.090
C11-H30: 1.096
C13-H31: 1.090
C13-H32: 1.090
C13-H33: 1.091
C14-H34: 1.092
C14-H35: 1.091
C14-H36: 1.089
C15-H37: 1.089
C15-H38: 1.091
C15-H39: 1.091
C16-H40: 1.088
C16-H41: 1.093
N17-H42: 1.013

angle: value (degrees)
C1-C2-O3: 107.1
C2-O3-C4: 116.5
O3-C4-C5: 109.0
O3-C4-C9: 103.3
O3-C4-N17: 110.3
C5-C4-C9: 111.8
C5-C4-N17: 109.1
C9-C4-N17: 113.1
C4-C5-O6: 113.7
C5-O6-C7: 111.2
O6-C7-S8: 112.5
C7-S8-C9: 96.9
S8-C9-C10: 108.8
S8-C9-C4: 110.9

### CCO[C@]12COCS[C@H]1C[C@@H](C(C)(C)C)CN2

bond: length (Å)
C1-C2: 1.510
C2-O3: 1.426
O3-C4: 1.413
C4-C5: 1.541
C5-O6: 1.419
O6-C7: 1.399
C7-S8: 1.824
S8-C9: 1.819
C9-C10: 1.526
C10-C11: 1.531
C11-C12: 1.549
C12-C13: 1.530
C12-C14: 1.530
C12-C15: 1.530
C11-C16: 1.526
C16-N17: 1.463
C9-C4: 1.530
N17-C4: 1.458
C1-H18: 1.088
C1-H19: 1.089
C1-H20: 1.088
C2-H21: 1.091
C2-H22: 1.093
C5-H23: 1.095
C5-H24: 1.087
C7-H25: 1.086
C7-H26: 1.090
C9-H27: 1.091
C10-H28: 1.091
C10-H29: 1.089
C11-H30: 1.097
C13-H31: 1.092
C13-H32: 1.091
C13-H33: 1.090
C14-H34: 1.091
C14-H35: 1.091
C14-H36: 1.089
C15-H37: 1.089
C15-H38: 1.090
C15-H39: 1.091
C16-H40: 1.088
C16-H41: 1.099
N17-H42: 1.014

angle: value (degrees)
C1-C2-O3: 107.0
C2-O3-C4: 116.8
O3-C4-C5: 104.3
O3-C4-C9: 113.0
O3-C4-N17: 107.9
C5-C4-C9: 112.2
C5-C4-N17: 112.2
C9-C4-N17: 107.3
C4-C5-O6: 115.2
C5-O6-C7: 112.1
O6-C7-S8: 111.2
C7-S8-C9: 98.2
S8-C9-C10: 112.8
S8-C9-C4: 112.1

### CCO[C@]12CSC[C@H]1CC[C@@H]2Sc1ccc(S(C)(=O)=O)cn1

bond: length (Å)
C1-C2: 1.509
C2-O3: 1.421
O3-C4: 1.408
C4-C5: 1.534
C5-S6: 1.817
S6-C7: 1.827
C7-C8: 1.519
C8-C9: 1.529
C9-C10: 1.548
C10-C11: 1.544
C11-S12: 1.817
S12-C13: 1.752
C13:C14: 1.407
C14:C15: 1.377
C15:C16: 1.397
C16-S17: 1.758
S17-C18: 1.767
S17=O19: 1.433
S17=O20: 1.432
C16:C21: 1.385
C21:N22: 1.338
C8-C4: 1.526
N22:C13: 1.334
C11-C4: 1.542
C1-H23: 1.089
C1-H24: 1.088
C1-H25: 1.088
C2-H26: 1.094
C2-H27: 1.093
C5-H28: 1.087
C5-H29: 1.089
C7-H30: 1.088
C7-H31: 1.087
C8-H32: 1.092
C9-H33: 1.088
C9-H34: 1.091
C10-H35: 1.087
C10-H36: 1.089
C11-H37: 1.087
C14-H38: 1.081
C15-H39: 1.081
C18-H40: 1.086
C18-H41: 1.088
C18-H42: 1.086
C21-H43: 1.082

angle: value (degrees)
C1-C2-O3: 107.3
C2-O3-C4: 116.5
O3-C4-C5: 113.2
O3-C4-C8: 107.5
O3-C4-C11: 115.4
C5-C4-C8: 105.4
C5-C4-C11: 110.1
C8-C4-C11: 104.3
C4-C5-S6: 107.1
C5-S6-C7: 94.0
S6-C7-C8: 106.4
C7-C8-C9: 115.9
C7-C8-C4: 107.5
C9-C8-C4: 103.2

### CCO[C@]12CSC[C@@H]1CC[C@@H]2Sc1ccc(S(C)(=O)=O)cn1

bond: length (Å)
C1-C2: 1.509
C2-O3: 1.422
O3-C4: 1.422
C4-C5: 1.515
C5-S6: 1.835
S6-C7: 1.836
C7-C8: 1.514
C8-C9: 1.524
C9-C10: 1.551
C10-C11: 1.553
C11-S12: 1.802
S12-C13: 1.751
C13:C14: 1.406
C14:C15: 1.377
C15:C16: 1.397
C16-S17: 1.759
S17-C18: 1.767
S17=O19: 1.433
S17=O20: 1.432
C16:C21: 1.385
C21:N22: 1.338
C8-C4: 1.531
N22:C13: 1.333
C11-C4: 1.535
C1-H23: 1.088
C1-H24: 1.089
C1-H25: 1.089
C2-H26: 1.093
C2-H27: 1.094
C5-H28: 1.087
C5-H29: 1.086
C7-H30: 1.087
C7-H31: 1.087
C8-H32: 1.095
C9-H33: 1.088
C9-H34: 1.088
C10-H35: 1.089
C10-H36: 1.088
C11-H37: 1.089
C14-H38: 1.081
C15-H39: 1.081
C18-H40: 1.086
C18-H41: 1.088
C18-H42: 1.086
C21-H43: 1.082

angle: value (degrees)
C1-C2-O3: 107.0
C2-O3-C4: 117.8
O3-C4-C5: 114.0
O3-C4-C8: 105.7
O3-C4-C11: 109.3
C5-C4-C8: 104.3
C5-C4-C11: 121.1
C8-C4-C11: 100.2
C4-C5-S6: 104.5
C5-S6-C7: 94.4
S6-C7-C8: 104.0
C7-C8-C9: 122.2
C7-C8-C4: 105.9
C9-C8-C4: 103.6